Conformers, computed (isolated molecules, atoms numbered as in the SMILES, hydrogens last, from a machine-learned potential, ±0.1 kcal/mol)

**CC(=O)N[C@@H](N)[C@@H]1O[C@H]([Si](C)(C)C)COC[C@@H]1N(C)C**

conformer: shape | ΔE (kcal/mol)
1: C1-C2-N4-C5 169°; C2-N4-C5-N6 138°; N4-C5-N6-H26 -67°; N4-C5-C7-O8 48°; O8-C9-Si10-C11 -56° | 0.00
2: C1-C2-N4-C5 -176°; C2-N4-C5-N6 67°; N4-C5-N6-H26 -58°; N4-C5-C7-O8 -66°; O8-C9-Si10-C11 56° | 0.41
3: C1-C2-N4-C5 -173°; C2-N4-C5-N6 78°; N4-C5-N6-H26 -180°; N4-C5-C7-O8 -56°; O8-C9-Si10-C11 -59°; hydrogen bond N6-H···N18 2.16 Å | 0.69
4: C1-C2-N4-C5 -180°; C2-N4-C5-N6 74°; N4-C5-N6-H26 -170°; N4-C5-C7-O8 66°; O8-C9-Si10-C11 -69°; hydrogen bond N4-H···N18 1.97 Å | 1.27
5: C1-C2-N4-C5 178°; C2-N4-C5-N6 161°; N4-C5-N6-H26 178°; N4-C5-C7-O8 -60°; O8-C9-Si10-C11 -52°; hydrogen bond N6-H···N18 2.13 Å | 2.58

**CC(=O)N[C@@H](N)[C@@H]1O[C@H]([Si](C)(C)C)COC[C@H]1N(C)C**

1: C1-C2-N4-C5 174°; C2-N4-C5-N6 160°; N4-C5-N6-H26 64°; N4-C5-C7-O8 -66°; O8-C9-Si10-C11 -62° | 0.00
2: C1-C2-N4-C5 174°; C2-N4-C5-N6 150°; N4-C5-N6-H26 -55°; N4-C5-C7-O8 -67°; O8-C9-Si10-C11 -64° | 1.50
3: C1-C2-N4-C5 -178°; C2-N4-C5-N6 -37°; N4-C5-N6-H26 57°; N4-C5-C7-O8 -74°; O8-C9-Si10-C11 -160°; hydrogen bond N6-H···O3 2.22 Å | 2.19
4: C1-C2-N4-C5 173°; C2-N4-C5-N6 65°; N4-C5-N6-H26 -58°; N4-C5-C7-O8 64°; O8-C9-Si10-C11 65°; hydrogen bond N6-H···N18 2.19 Å | 3.61

**CC(=O)N[C@@H](N)[C@H]1O[C@@H]([Si](C)(C)C)COC[C@H]1N(C)C**

1: C1-C2-N4-C5 -177°; C2-N4-C5-N6 -56°; N4-C5-N6-H26 54°; N4-C5-C7-O8 51°; O8-C9-Si10-C11 55°; hydrogen bond N6-H···O3 2.22 Å | 0.00
2: C1-C2-N4-C5 180°; C2-N4-C5-N6 75°; N4-C5-N6-H26 56°; N4-C5-C7-O8 -40°; O8-C9-Si10-C11 57° | 0.02
3: C1-C2-N4-C5 174°; C2-N4-C5-N6 66°; N4-C5-N6-H26 53°; N4-C5-C7-O8 39°; O8-C9-Si10-C11 67° | 0.34
4: C1-C2-N4-C5 170°; C2-N4-C5-N6 68°; N4-C5-N6-H26 52°; N4-C5-C7-O8 38°; O8-C9-Si10-C11 -52° | 0.37
5: C1-C2-N4-C5 -174°; C2-N4-C5-N6 91°; N4-C5-N6-H26 -69°; N4-C5-C7-O8 -163°; O8-C9-Si10-C11 57°; hydrogen bond N4-H···N18 2.14 Å | 1.02

**CC(=O)N[C@@H](N)Nc1ncon1**

1: C1-C2-N4-C5 -174°; C2-N4-C5-N6 169°; N4-C5-N6-H18 -166°; N4-C5-N7-C8 -62°; C5-N7-C8-N9 160°; hydrogen bond N6-H···N12 2.17 Å | 0.00
2: C1-C2-N4-C5 -171°; C2-N4-C5-N6 179°; N4-C5-N6-H18 78°; N4-C5-N7-C8 172°; C5-N7-C8-N9 -163°; hydrogen bond N7-H···O3 2.08 Å | 0.24
3: C1-C2-N4-C5 -173°; C2-N4-C5-N6 167°; N4-C5-N6-H18 78°; N4-C5-N7-C8 -56°; C5-N7-C8-N9 -37°; hydrogen bond N6-H···N9 2.18 Å | 1.07
4: C1-C2-N4-C5 167°; C2-N4-C5-N6 72°; N4-C5-N6-H18 -70°; N4-C5-N7-C8 70°; C5-N7-C8-N9 159° | 1.11
5: C1-C2-N4-C5 172°; C2-N4-C5-N6 -67°; N4-C5-N6-H18 -173°; N4-C5-N7-C8 169°; C5-N7-C8-N9 168°; hydrogen bond N7-H···O3 2.16 Å | 1.40

**CC(=O)N[C@@H](N)O/N=C/c1cc(F)cn1P(C)C**

1: C1-C2-N4-C5 -178°; C2-N4-C5-N6 159°; N4-C5-N6-H24 76°; N4-C5-O7-N8 -64°; C5-O7-N8-C9 -177° | 0.00
2: C1-C2-N4-C5 -171°; C2-N4-C5-N6 -51°; N4-C5-N6-H24 56°; N4-C5-O7-N8 66°; C5-O7-N8-C9 -175°; hydrogen bond N6-H···O3 2.09 Å | 0.52
3: C1-C2-N4-C5 175°; C2-N4-C5-N6 136°; N4-C5-N6-H24 -62°; N4-C5-O7-N8 79°; C5-O7-N8-C9 -169° | 0.80
4: C1-C2-N4-C5 -177°; C2-N4-C5-N6 158°; N4-C5-N6-H24 73°; N4-C5-O7-N8 168°; C5-O7-N8-C9 -175° | 1.20
5: C1-C2-N4-C5 167°; C2-N4-C5-N6 70°; N4-C5-N6-H24 -69°; N4-C5-O7-N8 62°; C5-O7-N8-C9 174° | 1.95

**CC(=O)N[C@@H](N)O/N=C\c1cc(F)cn1P(C)C**

1: C1-C2-N4-C5 -177°; C2-N4-C5-N6 157°; N4-C5-N6-H24 -171°; N4-C5-O7-N8 171°; C5-O7-N8-C9 -177° | 0.00
2: C1-C2-N4-C5 173°; C2-N4-C5-N6 152°; N4-C5-N6-H24 172°; N4-C5-O7-N8 172°; C5-O7-N8-C9 179° | 0.33
3: C1-C2-N4-C5 178°; C2-N4-C5-N6 151°; N4-C5-N6-H24 171°; N4-C5-O7-N8 173°; C5-O7-N8-C9 179° | 0.39
4: C1-C2-N4-C5 167°; C2-N4-C5-N6 70°; N4-C5-N6-H24 46°; N4-C5-O7-N8 58°; C5-O7-N8-C9 174° | 0.68
5: C1-C2-N4-C5 -4°; C2-N4-C5-N6 174°; N4-C5-N6-H24 -171°; N4-C5-O7-N8 -66°; C5-O7-N8-C9 171° | 0.88